## Computed conformers (isolated molecules, atoms numbered as in the SMILES, hydrogens last, ±0.1 kcal/mol)

### COc1ccc(CSC(C)=O)cc1

| conformer | shape | relative energy (kcal/mol) |
| --- | --- | --- |
| 1 | C1-O2-C3-C4 1°; C5-C6-C7-S8 -93°; C6-C7-S8-C9 -93°; C7-S8-C9-C10 -179° | 0.00 |
| 2 | C1-O2-C3-C4 1°; C5-C6-C7-S8 -97°; C6-C7-S8-C9 -175°; C7-S8-C9-C10 179° | 0.69 |
| 3 | C1-O2-C3-C4 180°; C5-C6-C7-S8 90°; C6-C7-S8-C9 174°; C7-S8-C9-C10 -178° | 0.73 |
| 4 | C1-O2-C3-C4 178°; C5-C6-C7-S8 -86°; C6-C7-S8-C9 177°; C7-S8-C9-C10 -177° | 0.73 |
| 5 | C1-O2-C3-C4 0°; C5-C6-C7-S8 99°; C6-C7-S8-C9 171°; C7-S8-C9-C10 -177° | 0.74 |

### COC[C@H](N)C(=O)NCCCO

| conformer | shape | relative energy (kcal/mol) |
| --- | --- | --- |
| 1 | C1-O2-C3-C4 177°; O2-C3-C4-N5 58°; C3-C4-N5-H19 -36°; C3-C4-C6-O7 -50°; C4-C6-N8-C9 -160°; hydrogen bond N8-H···N5 2.13 Å; hydrogen bond O12-H···O2 2.00 Å | 0.00 |
| 2 | C1-O2-C3-C4 -89°; O2-C3-C4-N5 68°; C3-C4-N5-H19 164°; C3-C4-C6-O7 -71°; C4-C6-N8-C9 -176°; hydrogen bond O12-H···O7 1.93 Å | 0.77 |
| 3 | C1-O2-C3-C4 -161°; O2-C3-C4-N5 -151°; C3-C4-N5-H19 -53°; C3-C4-C6-O7 -19°; C4-C6-N8-C9 180°; hydrogen bond O12-H···O7 1.93 Å | 2.22 |
| 4 | C1-O2-C3-C4 178°; O2-C3-C4-N5 -60°; C3-C4-N5-H19 159°; C3-C4-C6-O7 -73°; C4-C6-N8-C9 -175° | 3.05 |
| 5 | C1-O2-C3-C4 -78°; O2-C3-C4-N5 -60°; C3-C4-N5-H19 46°; C3-C4-C6-O7 -85°; C4-C6-N8-C9 165°; hydrogen bond N8-H···N5 2.14 Å | 3.13 |

### CC(=O)CC1=CCC[C@H]1P(C)C

| conformer | shape | relative energy (kcal/mol) |
| --- | --- | --- |
| 1 | C1-C2-C4-C5 172°; C2-C4-C5-C6 120°; C8-C9-P10-C11 40° | 0.00 |
| 2 | C1-C2-C4-C5 -146°; C2-C4-C5-C6 -87°; C8-C9-P10-C11 44° | 0.01 |
| 3 | C1-C2-C4-C5 177°; C2-C4-C5-C6 114°; C8-C9-P10-C11 -60° | 0.71 |
| 4 | C1-C2-C4-C5 -69°; C2-C4-C5-C6 -33°; C8-C9-P10-C11 -62° | 1.00 |
| 5 | C1-C2-C4-C5 84°; C2-C4-C5-C6 24°; C8-C9-P10-C11 43° | 1.27 |

### c1noc2c1SCNC2

| conformer | shape | relative energy (kcal/mol) |
| --- | --- | --- |
| 1 | differs in other angles | 0.00 |
| 2 | differs in other angles | 3.76 |

### C#CBCC#CC

| conformer | shape | relative energy (kcal/mol) |
| --- | --- | --- |
| 1 | C2-B3-C4-C5 -91° | 0.00 |
| 2 | C2-B3-C4-C5 -92° | 0.03 |
| 3 | C2-B3-C4-C5 1° | 0.22 |
| 4 | C2-B3-C4-C5 -180° | 0.41 |

### C#CC/C(CCF)=N/C

| conformer | shape | relative energy (kcal/mol) |
| --- | --- | --- |
| 1 | C2-C3-C4-C5 -52°; C3-C4-C5-C6 104°; C4-C5-C6-F7 -180° | 0.00 |
| 2 | C2-C3-C4-C5 -51°; C3-C4-C5-C6 -45°; C4-C5-C6-F7 -59° | 0.07 |
| 3 | C2-C3-C4-C5 -50°; C3-C4-C5-C6 97°; C4-C5-C6-F7 67° | 0.43 |
| 4 | C2-C3-C4-C5 63°; C3-C4-C5-C6 96°; C4-C5-C6-F7 -178° | 0.57 |